## Conformers of CC(C)(C)c1cnc(CO)cn1, calculated (gas phase, atoms numbered as in the SMILES, hydrogens last, from a machine-learned potential, ±0.1 kcal/mol)

{"conformer": "1", "shape": "C1-C2-C5-C6 1°; N7-C8-C9-O10 -1°; C8-C9-O10-H25 1°; hydrogen bond O10-H···N7 2.00 Å", "delta_e_kcal_per_mol": 0.00}
{"conformer": "2", "shape": "C1-C2-C5-C6 -1°; N7-C8-C9-O10 180°; C8-C9-O10-H25 -180°", "delta_e_kcal_per_mol": 1.84}